Acidities (calculated, isolated molecules, 298.15 K, ±0.018 eV)

N#CCOCCl

ion formed: atom; deprotonation enthalpy (eV)
- N#C[CH-]OCCl: C; 15.775

NCCO[SiH2]N

- [NH-][SiH2]OCCN: N; 16.009

OCCC#CCCO

- [O-]CCC#CCCO: O; 15.469

C=C(C)O

- C=C(C)[O-]: O; 15.536

CNC1CC1S(N)(=O)=O

- CNC1CC1S([NH-])(=O)=O: N; 14.980
- CNC1C[C-]1S(N)(=O)=O: C; 16.030